**Calculated bond dissociation enthalpy by substituent (isolated molecules, 298.15 K, machine-learned potential, ±0.02 eV)**

{"substituent": "isopropenyl", "molecule": "C=C(C)c1ccc(C#N)cc1", "product": "C=C(C)c1c[c]c(C#N)cc1 + [H]", "bond_dissociation_enthalpy_ev": 4.959}
{"substituent": "cyclobutyl", "molecule": "N#Cc1ccc(C2CCC2)cc1", "product": "N#Cc1[c]cc(C2CCC2)cc1 + [H]", "bond_dissociation_enthalpy_ev": 4.954}
{"substituent": "vinyl", "molecule": "C=Cc1ccc(C#N)cc1", "product": "C=Cc1c[c]c(C#N)cc1 + [H]", "bond_dissociation_enthalpy_ev": 4.966}
{"substituent": "oxiranyl", "molecule": "N#Cc1ccc(C2CO2)cc1", "product": "N#Cc1[c]cc(C2CO2)cc1 + [H]", "bond_dissociation_enthalpy_ev": 4.965}
{"substituent": "hydroxymethyl", "molecule": "N#Cc1ccc(CO)cc1", "product": "N#Cc1[c]cc(CO)cc1 + [H]", "bond_dissociation_enthalpy_ev": 4.948}
{"substituent": "hydroxy", "molecule": "N#Cc1ccc(O)cc1", "product": "N#Cc1[c]cc(O)cc1 + [H]", "bond_dissociation_enthalpy_ev": 4.965}
{"substituent": "methoxy", "molecule": "COc1ccc(C#N)cc1", "product": "COc1c[c]c(C#N)cc1 + [H]", "bond_dissociation_enthalpy_ev": 4.952}
{"substituent": "2-thienyl", "molecule": "N#Cc1ccc(-c2cccs2)cc1", "product": "N#Cc1[c]cc(-c2cccs2)cc1 + [H]", "bond_dissociation_enthalpy_ev": 4.964}
{"substituent": "4-methoxyphenyl", "molecule": "COc1ccc(-c2ccc(C#N)cc2)cc1", "product": "COc1ccc(-c2c[c]c(C#N)cc2)cc1 + [H]", "bond_dissociation_enthalpy_ev": 4.957}
{"substituent": "ethyl", "molecule": "CCc1ccc(C#N)cc1", "product": "CCc1c[c]c(C#N)cc1 + [H]", "bond_dissociation_enthalpy_ev": 4.956}
{"substituent": "fluoro", "molecule": "N#Cc1ccc(F)cc1", "product": "N#Cc1[c]cc(F)cc1 + [H]", "bond_dissociation_enthalpy_ev": 4.981}
{"substituent": "chloromethyl", "molecule": "N#Cc1ccc(CCl)cc1", "product": "N#Cc1[c]cc(CCl)cc1 + [H]", "bond_dissociation_enthalpy_ev": 4.975}

{"substituent": "aminomethyl", "molecule": "NCc1ccc2cc(-c3ccccc3)oc2c1", "product": "NCc1ccc2[c]c(-c3ccccc3)oc2c1 + [H]", "bond_dissociation_enthalpy_ev": 5.187}
{"substituent": "methyl", "molecule": "Cc1ccc2cc(-c3ccccc3)oc2c1", "product": "Cc1ccc2[c]c(-c3ccccc3)oc2c1 + [H]", "bond_dissociation_enthalpy_ev": 5.189}
{"substituent": "cyclopropyl", "molecule": "c1ccc(-c2cc3ccc(C4CC4)cc3o2)cc1", "product": "[c]1c(-c2ccccc2)oc2cc(C3CC3)ccc12 + [H]", "bond_dissociation_enthalpy_ev": 5.189}
{"substituent": "fluoro", "molecule": "Fc1ccc2cc(-c3ccccc3)oc2c1", "product": "Fc1ccc2[c]c(-c3ccccc3)oc2c1 + [H]", "bond_dissociation_enthalpy_ev": 5.199}
{"substituent": "mercapto", "molecule": "Sc1ccc2cc(-c3ccccc3)oc2c1", "product": "Sc1ccc2[c]c(-c3ccccc3)oc2c1 + [H]", "bond_dissociation_enthalpy_ev": 5.196}
{"substituent": "formyl", "molecule": "O=Cc1ccc2cc(-c3ccccc3)oc2c1", "product": "O=Cc1ccc2[c]c(-c3ccccc3)oc2c1 + [H]", "bond_dissociation_enthalpy_ev": 5.206}
{"substituent": "methoxy", "molecule": "COc1ccc2cc(-c3ccccc3)oc2c1", "product": "COc1ccc2[c]c(-c3ccccc3)oc2c1 + [H]", "bond_dissociation_enthalpy_ev": 5.189}
{"substituent": "carboxy", "molecule": "O=C(O)c1ccc2cc(-c3ccccc3)oc2c1", "product": "O=C(O)c1ccc2[c]c(-c3ccccc3)oc2c1 + [H]", "bond_dissociation_enthalpy_ev": 5.204}
{"substituent": "chloro", "molecule": "Clc1ccc2cc(-c3ccccc3)oc2c1", "product": "Clc1ccc2[c]c(-c3ccccc3)oc2c1 + [H]", "bond_dissociation_enthalpy_ev": 5.202}
{"substituent": "acetyl", "molecule": "CC(=O)c1ccc2cc(-c3ccccc3)oc2c1", "product": "CC(=O)c1ccc2[c]c(-c3ccccc3)oc2c1 + [H]", "bond_dissociation_enthalpy_ev": 5.201}
{"substituent": "vinyl", "molecule": "C=Cc1ccc2cc(-c3ccccc3)oc2c1", "product": "C=Cc1ccc2[c]c(-c3ccccc3)oc2c1 + [H]", "bond_dissociation_enthalpy_ev": 5.193}
{"substituent": "amino", "molecule": "Nc1ccc2cc(-c3ccccc3)oc2c1", "product": "Nc1ccc2[c]c(-c3ccccc3)oc2c1 + [H]", "bond_dissociation_enthalpy_ev": 5.184}

{"substituent": "vinyl", "molecule": "C=CCC(=O)CN(C)C", "product": "C=CCC(=O)[CH]N(C)C + [H]", "bond_dissociation_enthalpy_ev": 3.370}
{"substituent": "acetyl", "molecule": "CC(=O)CC(=O)CN(C)C", "product": "CC(=O)CC(=O)[CH]N(C)C + [H]", "bond_dissociation_enthalpy_ev": 3.372}
{"substituent": "trifluoromethyl", "molecule": "CN(C)CC(=O)CC(F)(F)F", "product": "CN(C)[CH]C(=O)CC(F)(F)F + [H]", "bond_dissociation_enthalpy_ev": 3.310}
{"substituent": "tert-butyl", "molecule": "CN(C)CC(=O)CC(C)(C)C", "product": "CN(C)[CH]C(=O)CC(C)(C)C + [H]", "bond_dissociation_enthalpy_ev": 3.368}
{"substituent": "dimethylamino", "molecule": "CN(C)CC(=O)CN(C)C", "product": "CN(C)[CH]C(=O)CN(C)C + [H]", "bond_dissociation_enthalpy_ev": 3.415}
{"substituent": "ethynyl", "molecule": "C#CCC(=O)CN(C)C", "product": "C#CCC(=O)[CH]N(C)C + [H]", "bond_dissociation_enthalpy_ev": 3.317}
{"substituent": "fluoro", "molecule": "CN(C)CC(=O)CF", "product": "CN(C)[CH]C(=O)CF + [H]", "bond_dissociation_enthalpy_ev": 3.230}
{"substituent": "methylthio", "molecule": "CSCC(=O)CN(C)C", "product": "CSCC(=O)[CH]N(C)C + [H]", "bond_dissociation_enthalpy_ev": 3.382}
{"substituent": "acetamido", "molecule": "CC(=O)NCC(=O)CN(C)C", "product": "CC(=O)NCC(=O)[CH]N(C)C + [H]", "bond_dissociation_enthalpy_ev": 3.350}
{"substituent": "ethyl", "molecule": "CCCC(=O)CN(C)C", "product": "CCCC(=O)[CH]N(C)C + [H]", "bond_dissociation_enthalpy_ev": 3.403}
{"substituent": "amino", "molecule": "CN(C)CC(=O)CN", "product": "CN(C)[CH]C(=O)CN + [H]", "bond_dissociation_enthalpy_ev": 3.389}
{"substituent": "methylsulfonyl", "molecule": "CN(C)CC(=O)CS(C)(=O)=O", "product": "CN(C)[CH]C(=O)CS(C)(=O)=O + [H]", "bond_dissociation_enthalpy_ev": 3.278}